Vibrations (computed, gas phase, harmonic)

COC(=O)CC(C)(C)NC(C)=O, C8H15NO3

Vibrational wavenumbers, cm⁻¹: 36, 46, 69, 97, 106, 132, 156, 185, 216, 238, 266, 271, 313, 323, 332, 408, 456, 462, 469, 564, 612, 646, 676, 769, 817, 888, 921, 935, 957, 987, 1024, 1031, 1054, 1060, 1066, 1156, 1185, 1210, 1222, 1254, 1282, 1311, 1326, 1378, 1401, 1406, 1418, 1472, 1479, 1481, 1488, 1493, 1497, 1499, 1507, 1509, 1527, 1569, 1742, 1771, 3036, 3042, 3057, 3067, 3069, 3110, 3115, 3139, 3139, 3144, 3153, 3153, 3159, 3186, 3579
Zero-point energy: 144.8 kcal/mol
Entropy at 298.15 K (vibrations below 60 cm^-1 counted as 60): 493.1 J/(mol K)
Rotational constants (GHz): 1.561, 0.557, 0.476

COC(=O)CC(C)(C)O, C6H12O3

Vibrational wavenumbers, cm⁻¹: 32, 106, 152, 161, 192, 226, 264, 290, 312, 340, 376, 404, 454, 518, 581, 610, 740, 801, 900, 912, 945, 955, 1012, 1028, 1042, 1158, 1176, 1186, 1218, 1247, 1266, 1298, 1380, 1398, 1418, 1440, 1456, 1482, 1486, 1498, 1499, 1508, 1510, 1519, 1772, 3037, 3044, 3052, 3069, 3111, 3116, 3126, 3129, 3133, 3152, 3185, 3750
Zero-point energy: 113.2 kcal/mol
Entropy at 298.15 K (vibrations below 60 cm^-1 counted as 60): 412.0 J/(mol K)
Rotational constants (GHz): 3.502, 0.906, 0.860

COC(C)(C)CC(C)=O, C7H14O2

Vibrational wavenumbers, cm⁻¹: 31, 73, 108, 144, 168, 221, 239, 256, 298, 313, 336, 381, 419, 455, 505, 535, 608, 748, 817, 869, 908, 946, 949, 1006, 1037, 1050, 1125, 1148, 1183, 1193, 1226, 1254, 1265, 1306, 1347, 1392, 1405, 1424, 1466, 1475, 1480, 1482, 1491, 1493, 1503, 1509, 1519, 1523, 1765, 3012, 3040, 3042, 3050, 3053, 3076, 3112, 3116, 3121, 3126, 3135, 3135, 3138, 3164
Zero-point energy: 126.8 kcal/mol
Entropy at 298.15 K (vibrations below 60 cm^-1 counted as 60): 427.7 J/(mol K)
Rotational constants (GHz): 2.244, 1.270, 1.009

COC(C)(C)CC(C)C, C8H18O

Vibrational wavenumbers, cm⁻¹: 42, 83, 110, 181, 215, 237, 250, 254, 270, 302, 318, 327, 365, 386, 414, 442, 507, 552, 755, 832, 857, 903, 934, 944, 950, 979, 1011, 1014, 1097, 1129, 1141, 1182, 1201, 1206, 1223, 1233, 1284, 1317, 1334, 1378, 1398, 1400, 1405, 1417, 1423, 1468, 1479, 1488, 1494, 1496, 1500, 1504, 1509, 1510, 1519, 1521, 1523, 3009, 3017, 3023, 3024, 3032, 3036, 3044, 3054, 3073, 3090, 3098, 3108, 3116, 3118, 3125, 3128, 3134, 3140
Zero-point energy: 156.7 kcal/mol
Entropy at 298.15 K (vibrations below 60 cm^-1 counted as 60): 433.7 J/(mol K)
Rotational constants (GHz): 2.171, 1.106, 0.962

COC(C)(C)CO, C5H12O2

Vibrational wavenumbers, cm⁻¹: 53, 132, 170, 220, 238, 275, 299, 352, 367, 419, 449, 474, 586, 741, 887, 911, 938, 992, 1032, 1098, 1128, 1184, 1186, 1212, 1235, 1272, 1315, 1381, 1403, 1416, 1440, 1476, 1487, 1490, 1506, 1507, 1515, 1519, 1524, 3014, 3019, 3041, 3048, 3082, 3101, 3116, 3122, 3127, 3136, 3140, 3806
Zero-point energy: 106.6 kcal/mol
Entropy at 298.15 K (vibrations below 60 cm^-1 counted as 60): 378.8 J/(mol K)
Rotational constants (GHz): 3.273, 2.147, 1.839

COCC(C)(C)C(=O)OC, C7H14O3

Vibrational wavenumbers, cm⁻¹: 49, 60, 95, 140, 160, 168, 202, 217, 233, 245, 283, 329, 336, 353, 380, 472, 519, 611, 778, 828, 902, 955, 968, 990, 1021, 1051, 1058, 1165, 1183, 1186, 1198, 1211, 1226, 1244, 1262, 1291, 1352, 1402, 1408, 1432, 1476, 1481, 1489, 1495, 1496, 1500, 1508, 1509, 1510, 1519, 1527, 1796, 2976, 2995, 3033, 3038, 3047, 3050, 3064, 3115, 3126, 3130, 3142, 3146, 3150, 3175
Zero-point energy: 130.7 kcal/mol
Entropy at 298.15 K (vibrations below 60 cm^-1 counted as 60): 453.2 J/(mol K)
Rotational constants (GHz): 1.523, 1.082, 0.841